Distorted molecules: calculated positions (Å), displacements from the relaxed shape (Å), forces (meV/Å, ±9) and work on the way back, half of force times distance (meV); atoms in the order of the SMILES, hydrogens last

**Clc1ccc(CC=C=Cc2ccccc2)cc1**

atom,x (Å),y (Å),z (Å),dx (Å),dy (Å),dz (Å),Fx (meV/Å),Fy (meV/Å),Fz (meV/Å),work (meV)
Cl1,5.493,1.510,-0.073,0.044,0.025,0.024,-906,-472,-132,27
C2,4.087,0.407,-0.381,-0.045,0.016,-0.020,4615,1879,-897,80
C3,4.266,-0.494,-1.363,0.044,0.063,0.005,-2048,-4136,-2107,181
C4,3.164,-1.463,-1.536,0.006,-0.031,0.034,2318,1672,-531,28
C5,2.017,-1.374,-0.737,0.001,-0.004,0.041,122,-1045,-2165,42
C6,0.825,-2.254,-1.043,-0.021,0.040,-0.033,1141,-1864,2169,85
C7,-0.334,-1.558,-1.629,-0.028,0.001,0.024,6857,-1547,-4004,145
C8,-1.391,-1.304,-1.105,0.025,-0.035,-0.079,-8021,2291,4630,323
C9,-2.481,-0.967,-0.423,0.016,-0.023,-0.069,17,799,1547,62
C10,-2.643,0.271,0.531,-0.002,-0.018,0.095,5702,-714,-5558,263
C11,-1.668,1.337,0.398,-0.028,0.070,-0.063,635,-2274,27,89
C12,-1.824,2.452,1.146,-0.027,0.037,-0.075,528,2532,1680,23
C13,-2.969,2.656,1.962,-0.013,0.044,-0.007,-1195,-3994,-2027,73
C14,-3.997,1.630,1.930,-0.039,-0.020,-0.015,1625,2900,1102,69
C15,-3.721,0.478,1.207,0.080,-0.018,0.023,-6893,-1497,2675,231
C16,1.944,-0.433,0.240,-0.008,-0.028,0.012,2634,2021,-361,41
C17,3.032,0.510,0.384,0.030,0.034,-0.061,-4631,-1496,2360,167
H18,5.131,-0.660,-2.029,0.021,-0.051,-0.048,-436,663,790,40
H19,3.315,-2.184,-2.376,0.087,-0.007,-0.022,-544,509,971,36
H20,1.154,-3.162,-1.580,-0.001,-0.042,0.072,-205,667,-397,28
H21,0.585,-2.689,-0.060,0.071,0.027,0.003,-513,179,-167,16
H22,-0.116,-1.258,-2.632,0.056,-0.033,0.045,-152,432,-781,29
H23,-3.354,-1.618,-0.367,-0.008,0.000,0.004,266,-45,-318,2
H24,-0.697,1.149,-0.125,0.046,0.029,0.002,-1188,201,219,24
H25,-1.010,3.239,1.224,0.005,0.076,-0.006,-1057,-1087,-413,43
H26,-3.097,3.476,2.563,-0.021,-0.032,0.003,-151,1922,1166,27
H27,-4.917,1.835,2.530,-0.054,0.040,0.011,848,-650,-756,40
H28,-4.580,-0.319,1.211,0.003,-0.069,0.044,1772,1323,-87,45
H29,1.082,-0.354,0.819,0.014,-0.012,-0.031,-1205,225,1041,26
H30,2.978,1.192,1.196,0.024,-0.027,-0.031,66,603,324,12

Sum of the work: 2300 meV. Energy above the relaxed shape: 2259 meV

**CC(=O)[C@H](Cl)CC(F)(F)F**

atom,x (Å),y (Å),z (Å),dx (Å),dy (Å),dz (Å),Fx (meV/Å),Fy (meV/Å),Fz (meV/Å),work (meV)
C1,-1.931,0.255,1.381,0.015,0.011,-0.043,-698,629,2983,66
C2,-1.248,0.028,0.143,0.000,0.006,0.028,496,-403,-2959,43
O3,-1.716,-0.671,-0.749,-0.030,0.000,0.019,824,701,825,5
C4,0.126,0.778,-0.079,0.035,0.025,-0.016,-1556,-337,684,37
Cl5,-0.349,2.475,-0.551,-0.009,0.047,-0.016,256,-648,-66,16
C6,0.983,0.109,-1.123,0.013,-0.019,0.005,-1618,-489,1528,2
C7,1.756,-1.042,-0.613,-0.002,-0.011,-0.038,456,1364,2125,48
F8,2.663,-0.595,0.336,0.004,0.024,0.006,-430,-359,-710,7
F9,2.439,-1.616,-1.556,0.016,0.051,-0.018,398,-920,-627,15
F10,0.984,-1.900,0.042,0.006,0.029,0.000,-32,-707,-222,10
H11,-2.941,-0.173,1.436,0.005,0.000,0.050,513,-90,-267,5
H12,-1.298,-0.174,2.200,0.077,0.074,-0.013,-560,256,-497,9
H13,-2.031,1.331,1.635,-0.047,0.025,-0.023,272,-493,-315,9
H14,0.613,0.912,0.885,0.004,0.072,-0.004,209,-125,-120,4
H15,0.394,-0.190,-1.935,0.043,0.041,0.012,-1012,-572,-1114,40
H16,1.626,0.811,-1.447,-0.061,-0.041,0.056,2479,2196,-1247,156

Sum of the work: 471 meV. Energy above the relaxed shape: 458 meV

**Cc1ccc(CCN=[N+]=[N-])cc1**

atom,x (Å),y (Å),z (Å),dx (Å),dy (Å),dz (Å),Fx (meV/Å),Fy (meV/Å),Fz (meV/Å),work (meV)
C1,-2.661,1.718,-1.591,0.000,0.000,0.000,1418,513,-2892,0
C2,-1.703,0.963,-0.714,0.000,0.000,0.000,2,35,-216,0
C3,-0.772,1.634,0.076,0.000,0.000,0.000,17,16,26,0
C4,0.137,0.936,0.862,0.000,0.000,0.000,-21,-21,0,0
C5,0.143,-0.458,0.881,0.000,0.000,0.000,-4,41,1,0
C6,1.173,-1.215,1.668,0.000,0.000,0.000,35,-14,27,0
C7,2.375,-1.611,0.811,0.000,0.000,0.000,3,11,-8,0
N8,3.100,-0.432,0.301,0.000,0.000,0.000,-9,-2,-1,0
N9,2.703,-0.016,-0.790,0.000,0.000,0.000,11,-4,1,0
N10,2.446,0.451,-1.792,0.000,0.000,0.000,-5,0,1,0
C11,-0.794,-1.131,0.098,0.000,0.000,0.000,-32,-3,-11,0
C12,-1.704,-0.432,-0.685,0.000,0.000,0.000,-1,-6,7,0
H13,-2.132,1.944,-2.766,0.088,0.038,-0.196,-1596,-649,3471,423
H14,-3.580,1.156,-1.744,0.000,0.000,0.000,86,15,-188,0
H15,-2.917,2.681,-1.154,0.000,0.000,0.000,99,44,-185,0
H16,-0.757,2.716,0.076,0.000,0.000,0.000,6,10,-9,0
H17,0.855,1.478,1.464,0.000,0.000,0.000,4,6,7,0
H18,0.741,-2.129,2.081,0.000,0.000,0.000,-5,9,-5,0
H19,1.528,-0.611,2.504,0.000,0.000,0.000,-7,0,-11,0
H20,3.096,-2.162,1.410,0.000,0.000,0.000,-8,-1,0,0
H21,2.056,-2.247,-0.018,0.000,0.000,0.000,0,-3,-2,0
H22,-0.817,-2.214,0.106,0.000,0.000,0.000,0,-2,-1,0
H23,-2.427,-0.976,-1.279,0.000,0.000,0.000,7,5,-11,0

Sum of the work: 423 meV. Energy above the relaxed shape: 519 meV

**C=C(CO/C=C\C(F)F)c1ccc([N+](=O)[O-])cc1**

atom,x (Å),y (Å),z (Å),dx (Å),dy (Å),dz (Å),Fx (meV/Å),Fy (meV/Å),Fz (meV/Å),work (meV)
C1,0.907,-2.967,-0.674,0.012,-0.008,0.012,-1153,-547,582,1
C2,1.109,-1.701,-0.375,-0.005,-0.026,0.007,502,1770,47,24
C3,2.254,-0.927,-1.005,-0.012,0.007,0.001,1486,-808,854,11
O4,1.883,0.328,-1.478,0.012,-0.020,0.010,-1265,789,-1072,21
C5,0.934,0.268,-2.523,-0.020,-0.022,-0.033,599,2738,3767,98
C6,-0.041,1.166,-2.581,-0.003,-0.004,0.012,690,298,557,-2
C7,-0.271,2.261,-1.575,0.019,0.043,0.000,-864,-2630,-173,65
F8,-0.229,3.435,-2.151,0.007,-0.021,-0.009,142,1583,-538,14
F9,-1.544,2.087,-1.072,0.009,0.005,0.003,25,228,-45,-1
C10,0.252,-0.907,0.546,0.000,0.016,-0.010,-1128,-1582,-193,12
C11,0.774,0.073,1.362,-0.009,-0.014,-0.003,681,994,409,11
C12,-0.018,0.801,2.245,0.007,0.001,0.006,-1140,-227,83,4
C13,-1.404,0.502,2.299,-0.027,0.003,0.014,1389,-5,-334,21
N14,-2.241,1.272,3.213,0.000,0.014,0.017,-3560,-2370,-1247,27
O15,-3.483,0.925,3.255,-0.057,-0.033,0.021,2819,930,72,95
O16,-1.747,2.150,3.837,-0.025,0.012,-0.029,635,1466,1154,16
C17,-1.958,-0.486,1.494,-0.016,-0.002,0.005,250,-475,-135,2
C18,-1.126,-1.232,0.645,-0.007,-0.045,0.022,548,1683,612,33
H19,0.099,-3.535,-0.227,-0.013,-0.005,-0.018,117,39,41,1
H20,1.506,-3.471,-1.372,-0.012,0.001,0.033,765,-541,-801,18
H21,3.073,-0.720,-0.244,0.020,0.013,0.038,-970,-297,-826,27
H22,2.728,-1.508,-1.818,0.036,0.021,0.000,-236,-21,313,4
H23,1.124,-0.461,-3.182,0.023,0.042,0.034,397,-2550,-2469,91
H24,-0.658,1.161,-3.429,0.047,0.030,0.012,-875,26,-922,26
H25,0.384,2.169,-0.747,-0.024,-0.023,-0.005,750,336,696,15
H26,1.835,0.324,1.296,-0.001,0.001,-0.022,-374,-117,58,1
H27,0.385,1.584,2.883,0.015,0.007,0.011,-74,-252,-200,3
H28,-3.020,-0.683,1.545,-0.016,-0.014,0.005,64,54,18,1
H29,-1.557,-1.941,-0.020,-0.007,-0.012,0.015,-217,-514,-311,-2

Sum of the work: 637 meV. Energy above the relaxed shape: 633 meV